Computed reaction thermochemistry (isolated molecules, 298.15 K, machine-learned potential, ±3 kJ/mol)

reaction: reaction enthalpy (kJ/mol)
CC(C)c1ccc(C(C)C)nn1 + C -> CCC + Cc1ccc(C(C)C)nn1: 17
CC(C)c1ccc(C(C)C)nn1 + ClCl -> CC(C)c1ccc(C(C)(C)Cl)nn1 + Cl: -131
CC(C)c1ccc(C(F)(F)F)nn1 + O[N+](=O)[O-] -> CC(C)c1cc([N+](=O)[O-])c(C(F)(F)F)nn1 + O: -78
CC(C)c1ccc(C(F)(F)F)nn1 + ClCl -> CC(C)c1nnc(C(F)(F)F)cc1Cl + Cl: -115
CC(C)c1ccc(C(N)=O)nn1 + C -> CC + CCc1ccc(C(N)=O)nn1: 17
CC(C)c1ccc(C(N)=O)nn1 + ClCl -> CC(CCl)c1ccc(C(N)=O)nn1 + Cl: -121
CC(C)c1ccc(C=O)nn1 + O[N+](=O)[O-] -> CC(C)c1cc([N+](=O)[O-])c(C=O)nn1 + O: -80
CC(C)c1ccc(C=O)nn1 + C -> CCC + Cc1ccc(C=O)nn1: 17